Calculated bond dissociation enthalpy by substituent (gas phase, 298.15 K, machine-learned potential, ±2 kJ/mol):

| substituent | molecule | product | bond dissociation enthalpy (kJ/mol) |
| --- | --- | --- | --- |
| acetyl | CC(=O)c1ccc(S(C)(=O)=O)s1 | CC(=O)c1[c]cc(S(C)(=O)=O)s1 + [H] | 483.6 |
| cyclopropyl | CS(=O)(=O)c1ccc(C2CC2)s1 | CS(=O)(=O)c1c[c]c(C2CC2)s1 + [H] | 483.6 |
| isopropyl | CC(C)c1ccc(S(C)(=O)=O)s1 | CC(C)c1[c]cc(S(C)(=O)=O)s1 + [H] | 484.0 |
| dimethylphosphino | CP(C)c1ccc(S(C)(=O)=O)s1 | CP(C)c1[c]cc(S(C)(=O)=O)s1 + [H] | 484.2 |
| methyl | Cc1ccc(S(C)(=O)=O)s1 | Cc1[c]cc(S(C)(=O)=O)s1 + [H] | 484.5 |
| hydroxymethyl | CS(=O)(=O)c1ccc(CO)s1 | CS(=O)(=O)c1c[c]c(CO)s1 + [H] | 484.5 |
| H | CS(=O)(=O)c1cccs1 (2-methylsulfonylthiophene) | CS(=O)(=O)c1c[c]cs1 + [H] | 485.4 |
| vinyl | C=Cc1ccc(S(C)(=O)=O)s1 | C=Cc1[c]cc(S(C)(=O)=O)s1 + [H] | 485.5 |
| 2-furyl | CS(=O)(=O)c1ccc(-c2ccco2)s1 | CS(=O)(=O)c1c[c]c(-c2ccco2)s1 + [H] | 486.7 |
| methylthio | CSc1ccc(S(C)(=O)=O)s1 | CSc1[c]cc(S(C)(=O)=O)s1 + [H] | 487.2 |
| methoxy | COc1ccc(S(C)(=O)=O)s1 | COc1[c]cc(S(C)(=O)=O)s1 + [H] | 487.4 |
| amino | CS(=O)(=O)c1ccc(N)s1 | CS(=O)(=O)c1c[c]c(N)s1 + [H] | 487.8 |
| mercapto | CS(=O)(=O)c1ccc(S)s1 | CS(=O)(=O)c1c[c]c(S)s1 + [H] | 488.2 |
| methoxycarbonyl | COC(=O)c1ccc(S(C)(=O)=O)s1 | COC(=O)c1[c]cc(S(C)(=O)=O)s1 + [H] | 490.7 |
| trifluoromethyl | CS(=O)(=O)c1ccc(C(F)(F)F)s1 | CS(=O)(=O)c1c[c]c(C(F)(F)F)s1 + [H] | 491.0 |
| nitro | CS(=O)(=O)c1ccc([N+](=O)[O-])s1 | CS(=O)(=O)c1c[c]c([N+](=O)[O-])s1 + [H] | 496.6 |

| substituent | molecule | product | bond dissociation enthalpy (kJ/mol) |
| --- | --- | --- | --- |
| trimethylsilyl | C=COCC(=C)[Si](C)(C)C | [CH]=C(COC=C)[Si](C)(C)C + [H] | 451.2 |
| dihydroxyboryl | C=COCC(=C)B(O)O | [CH]=C(COC=C)B(O)O + [H] | 459.8 |
| dimethylphosphino | C=COCC(=C)P(C)C | [CH]=C(COC=C)P(C)C + [H] | 459.9 |
| methylthio | C=COCC(=C)SC | [CH]=C(COC=C)SC + [H] | 464.1 |
| methylsulfinyl | C=COCC(=C)S(C)=O | [CH]=C(COC=C)S(C)=O + [H] | 464.2 |
| carbamoyl | C=COCC(=C)C(N)=O | [CH]=C(COC=C)C(N)=O + [H] | 464.4 |
| methylsulfonyl | C=COCC(=C)S(C)(=O)=O | [CH]=C(COC=C)S(C)(=O)=O + [H] | 465.7 |
| tert-butyl | C=COCC(=C)C(C)(C)C | [CH]=C(COC=C)C(C)(C)C + [H] | 465.9 |
| bromo | C=COCC(=C)Br | [CH]=C(Br)COC=C + [H] | 466.0 |
| isopropyl | C=COCC(=C)C(C)C | [CH]=C(COC=C)C(C)C + [H] | 467.3 |
| hydroxymethyl | C=COCC(=C)CO | [CH]=C(CO)COC=C + [H] | 467.6 |
| 4-methoxyphenyl | C=COCC(=C)c1ccc(OC)cc1 | [CH]=C(COC=C)c1ccc(OC)cc1 + [H] | 467.9 |
| mercapto | C=COCC(=C)S | [CH]=C(S)COC=C + [H] | 468.0 |
| 4-chlorophenyl | C=COCC(=C)c1ccc(Cl)cc1 | [CH]=C(COC=C)c1ccc(Cl)cc1 + [H] | 468.4 |
| 4-methylphenyl | C=COCC(=C)c1ccc(C)cc1 | [CH]=C(COC=C)c1ccc(C)cc1 + [H] | 468.4 |
| methoxymethyl | C=COCC(=C)COC | [CH]=C(COC)COC=C + [H] | 468.8 |
| 4-pyridyl | C=COCC(=C)c1ccncc1 | [CH]=C(COC=C)c1ccncc1 + [H] | 468.9 |
| allyl | C=CCC(=C)COC=C | [CH]=C(CC=C)COC=C + [H] | 469.1 |
| ethyl | C=COCC(=C)CC | [CH]=C(CC)COC=C + [H] | 469.1 |
| aminomethyl | C=COCC(=C)CN | [CH]=C(CN)COC=C + [H] | 469.6 |
| isopropenyl | C=COCC(=C)C(=C)C | [CH]=C(COC=C)C(=C)C + [H] | 469.8 |
| cyclopropyl | C=COCC(=C)C1CC1 | [CH]=C(COC=C)C1CC1 + [H] | 470.0 |
| methyl | C=COCC(=C)C | [CH]=C(C)COC=C + [H] | 470.0 |
| 2-oxopropyl | C=COCC(=C)CC(C)=O | [CH]=C(COC=C)CC(C)=O + [H] | 470.2 |
| fluoromethyl | C=COCC(=C)CF | [CH]=C(CF)COC=C + [H] | 470.7 |
| difluoromethyl | C=COCC(=C)C(F)F | [CH]=C(COC=C)C(F)F + [H] | 470.9 |
| 4-fluorophenyl | C=COCC(=C)c1ccc(F)cc1 | [CH]=C(COC=C)c1ccc(F)cc1 + [H] | 471.2 |
| oxiranyl | C=COCC(=C)C1CO1 | [CH]=C(COC=C)C1CO1 + [H] | 471.4 |
| chloromethyl | C=COCC(=C)CCl | [CH]=C(CCl)COC=C + [H] | 471.4 |
| propargyl | C#CCC(=C)COC=C | [CH]=C(CC#C)COC=C + [H] | 471.5 |
| 2-thienyl | C=COCC(=C)c1cccs1 | [CH]=C(COC=C)c1cccs1 + [H] | 471.6 |
| dimethylamino | C=COCC(=C)N(C)C | [CH]=C(COC=C)N(C)C + [H] | 472.3 |
| cyanomethyl | C=COCC(=C)CC#N | [CH]=C(CC#N)COC=C + [H] | 472.5 |
| acetamido | C=COCC(=C)NC(C)=O | [CH]=C(COC=C)NC(C)=O + [H] | 473.2 |
| carboxy | C=COCC(=C)C(=O)O | [CH]=C(COC=C)C(=O)O + [H] | 474.7 |
| formyl | C=COCC(=C)C=O | [CH]=C(C=O)COC=C + [H] | 475.2 |
| trifluoromethyl | C=COCC(=C)C(F)(F)F | [CH]=C(COC=C)C(F)(F)F + [H] | 476.7 |
| propynyl | C=COCC(=C)C#CC | [CH]=C(C#CC)COC=C + [H] | 477.0 |
| trifluoromethoxy | C=COCC(=C)OC(F)(F)F | [CH]=C(COC=C)OC(F)(F)F + [H] | 479.1 |
| fluoro | C=COCC(=C)F | [CH]=C(F)COC=C + [H] | 483.2 |

| substituent | molecule | product | bond dissociation enthalpy (kJ/mol) |
| --- | --- | --- | --- |
| H | O=CCC(=O)O | [CH2]C=O + O=[C]O | 349.3 |
| chloro | O=C(O)CC(=O)Cl | O=[C]O + [CH2]C(=O)Cl | 351.9 |
| mercapto | O=C(O)CC(=O)S | O=[C]O + [CH2]C(=O)S | 352.2 |
| hydroxymethyl | O=C(O)CC(=O)CO | O=[C]O + [CH2]C(=O)CO | 352.5 |
| 4-cyanophenyl | N#Cc1ccc(C(=O)CC(=O)O)cc1 | [CH2]C(=O)c1ccc(C#N)cc1 + O=[C]O | 353.6 |
| propynyl | CC#CC(=O)CC(=O)O | [CH2]C(=O)C#CC + O=[C]O | 353.9 |
| trifluoromethoxy | O=C(O)CC(=O)OC(F)(F)F | O=[C]O + [CH2]C(=O)OC(F)(F)F | 355.2 |
| 2-furyl | O=C(O)CC(=O)c1ccco1 | O=[C]O + [CH2]C(=O)c1ccco1 | 355.3 |
| 2-hydroxyethyl | O=C(O)CC(=O)CCO | O=[C]O + [CH2]C(=O)CCO | 355.4 |
| cyanomethyl | N#CCC(=O)CC(=O)O | [CH2]C(=O)CC#N + O=[C]O | 355.6 |
| propargyl | C#CCC(=O)CC(=O)O | C#CCC([CH2])=O + O=[C]O | 356.8 |
| phenyl | O=C(O)CC(=O)c1ccccc1 | O=[C]O + [CH2]C(=O)c1ccccc1 | 358.2 |
| isopropenyl | C=C(C)C(=O)CC(=O)O | [CH2]C(=O)C(=C)C + O=[C]O | 358.3 |
| methylsulfinyl | CS(=O)C(=O)CC(=O)O | [CH2]C(=O)S(C)=O + O=[C]O | 358.4 |
| 4-methylphenyl | Cc1ccc(C(=O)CC(=O)O)cc1 | [CH2]C(=O)c1ccc(C)cc1 + O=[C]O | 359.9 |
| hydroxy | O=C(O)CC(=O)O (malonic acid) | O=[C]O + [CH2]C(=O)O | 360.1 |
| 4-methoxyphenyl | COc1ccc(C(=O)CC(=O)O)cc1 | [CH2]C(=O)c1ccc(OC)cc1 + O=[C]O | 361.7 |
| acetoxy | CC(=O)OC(=O)CC(=O)O | [CH2]C(=O)OC(C)=O + O=[C]O | 362.7 |
| 4-aminophenyl | Nc1ccc(C(=O)CC(=O)O)cc1 | [CH2]C(=O)c1ccc(N)cc1 + O=[C]O | 363.9 |
| acetamido | CC(=O)NC(=O)CC(=O)O | [CH2]C(=O)NC(C)=O + O=[C]O | 367.3 |
| amino | NC(=O)CC(=O)O | [CH2]C(N)=O + O=[C]O | 375.3 |